Computed geometry and vibrations (isolated molecules, Å, at the energy minimum):

**C#Cc1cccc(/C=C\c2ccc(F)cc2)c1, C16H11F**

Vibrational wavenumbers, cm⁻¹: 18, 29, 64, 105, 126, 136, 166, 222, 246, 324, 361, 399, 419, 424, 453, 469, 477, 518, 529, 544, 604, 624, 643, 660, 685, 706, 718, 723, 763, 802, 827, 832, 849, 875, 913, 929, 940, 963, 981, 990, 1000, 1014, 1034, 1111, 1113, 1158, 1177, 1187, 1197, 1242, 1267, 1269, 1305, 1320, 1333, 1342, 1421, 1438, 1462, 1519, 1551, 1622, 1632, 1643, 1656, 1686, 2166, 3143, 3163, 3183, 3187, 3188, 3198, 3200, 3211, 3216, 3216, 3463
Zero-point energy: 564.0 kJ/mol
Entropy at 298.15 K (vibrations below 60 cm^-1 counted as 60): 496.0 J/(mol K)
Rotational constants (GHz): 1.081, 0.221, 0.202

28
C#Cc1cccc(/C=C\c2ccc(F)cc2)c1
C 1.0438 2.1834 -2.1362
F -2.6356 -4.4052 0.8689
C 0.6189 1.2126 1.4799
C -2.1191 -2.1733 0.3525
H -0.0733 -1.9688 3.6212
H 0.9937 2.1124 1.9544
C 0.7820 2.2410 -0.7645
C 0.9076 3.3570 -2.9433
H -2.7137 -2.2499 -0.5457
C 1.5791 -0.1557 -1.9114
H 1.6472 0.9294 -3.7691
C 1.3089 -0.0941 -0.5510
H -0.0564 0.5544 3.3248
C -0.6404 -2.0274 2.7017
H -1.2286 -4.0860 3.0080
C 0.7895 4.3474 -3.6232
C -1.2810 -3.2156 2.3713
C -1.4654 -0.9978 0.6944
C -2.0066 -3.2646 1.1962
C -0.7051 -0.9103 1.8649
H 1.9037 -1.0876 -2.3519
H 0.4801 3.1824 -0.3252
C 0.8922 1.1049 0.0359
H 1.4248 -0.9749 0.0645
H 0.6860 5.2181 -4.2211
C 1.4414 0.9728 -2.7096
H -1.5525 -0.1356 0.0490
C -0.0211 0.3310 2.2644

**C(=C/C1CCC1)/c1cccc(-c2ccncc2)c1, C17H17N**

Vibrational wavenumbers, cm⁻¹: 25, 40, 54, 71, 91, 111, 143, 174, 220, 258, 290, 319, 348, 388, 394, 432, 494, 506, 539, 590, 618, 622, 675, 694, 715, 726, 750, 762, 794, 796, 818, 842, 884, 898, 913, 930, 936, 938, 960, 982, 987, 994, 997, 1004, 1007, 1017, 1041, 1073, 1092, 1105, 1109, 1113, 1140, 1189, 1204, 1209, 1235, 1243, 1249, 1256, 1264, 1269, 1278, 1288, 1298, 1326, 1343, 1349, 1357, 1436, 1448, 1464, 1482, 1491, 1514, 1517, 1538, 1597, 1626, 1644, 1653, 1686, 3051, 3055, 3069, 3069, 3107, 3118, 3129, 3134, 3157, 3170, 3173, 3177, 3187, 3188, 3193, 3199, 3203
Zero-point energy: 773.1 kJ/mol
Entropy at 298.15 K (vibrations below 60 cm^-1 counted as 60): 519.6 J/(mol K)
Rotational constants (GHz): 0.559, 0.283, 0.197

35
C(=C/C1CCC1)/c1cccc(-c2ccncc2)c1
H 1.2787 1.7894 1.5014
C 0.9428 -1.8626 1.4185
C -1.7347 -2.3453 -1.0989
C 0.7026 2.3280 -0.6329
H 2.5656 -2.1935 2.7823
H -0.5359 0.2926 0.6496
C 1.3025 2.6001 0.7740
H -1.6258 -4.0263 1.1182
H -1.7152 -3.4263 -1.1124
C -1.7383 0.4559 -1.1147
C 1.6311 -2.5750 2.3910
C 0.0698 -4.2225 2.4124
H 3.2721 2.0600 -0.0076
C -2.4625 -0.2633 -2.0704
H 0.8706 1.2850 -0.9031
H 0.8483 3.4869 1.2163
C -1.7487 1.9273 -1.1440
C -0.2573 -2.3693 0.9183
H -3.0208 0.2725 -2.8267
H -3.0023 -2.1969 -2.8203
H -2.6963 2.3865 -1.4024
C -1.0397 -0.2535 -0.1363
H 2.2810 2.8993 -2.1589
H 1.3522 -0.9358 1.0402
H 1.5307 4.2433 -1.2738
N 1.2184 -3.7412 2.8945
C -0.7004 2.7318 -0.9140
H 3.2305 3.7591 0.4960
C 2.6412 2.9425 0.0869
C -0.6934 -3.5862 1.4426
C 1.8451 3.2009 -1.2093
H -0.8748 3.8029 -0.9601
C -2.4538 -1.6518 -2.0650
H -0.2606 -5.1654 2.8289
C -1.0227 -1.6492 -0.1200

**C(=C\C1CCC1)/c1cccc(C2CC2)c1, C15H18**

Vibrational wavenumbers, cm⁻¹: 17, 52, 59, 63, 96, 132, 154, 201, 254, 262, 319, 344, 376, 393, 472, 496, 546, 578, 613, 658, 706, 724, 780, 792, 795, 809, 830, 853, 894, 900, 912, 915, 937, 938, 951, 967, 986, 992, 993, 1015, 1038, 1051, 1074, 1086, 1108, 1112, 1134, 1173, 1186, 1188, 1203, 1207, 1227, 1233, 1255, 1257, 1260, 1266, 1283, 1294, 1316, 1332, 1350, 1397, 1419, 1475, 1478, 1481, 1491, 1508, 1516, 1531, 1629, 1654, 1701, 3051, 3054, 3060, 3068, 3115, 3119, 3127, 3134, 3136, 3143, 3146, 3170, 3173, 3174, 3179, 3199, 3230, 3243
Zero-point energy: 754.9 kJ/mol
Entropy at 298.15 K (vibrations below 60 cm^-1 counted as 60): 498.3 J/(mol K)
Rotational constants (GHz): 1.005, 0.271, 0.225

33
C(=C\C1CCC1)/c1cccc(C2CC2)c1
C -3.9220 -0.4377 -0.1255
C -1.8118 -0.7118 -3.2644
H -2.6167 -2.1471 0.4222
C 3.2891 1.3342 3.4558
C 2.5508 0.8091 1.4970
H 1.4719 0.1242 -3.3039
H -0.3963 -0.3868 -4.8404
H 1.8224 -0.2745 3.2490
H -4.3111 -2.6233 -0.0484
H -2.6269 -0.9415 -3.9380
C -0.5564 -0.4020 -3.7714
C 0.4932 -0.1151 -2.9090
C -3.5285 -1.8816 -0.0920
H -1.1220 -0.4839 0.0387
H -4.9734 -0.1958 -0.1063
C 0.2966 -0.1247 -1.5253
C -2.0325 -0.7416 -1.8854
H -4.1040 -1.3082 -2.1421
C -0.9707 -0.4478 -1.0327
H 3.4600 0.7810 0.8933
C 1.3695 0.4830 0.6609
C 2.7776 0.0259 2.8169
H 1.5124 2.3332 2.6657
H 0.4104 0.4932 1.1721
H 3.0256 1.5346 4.4911
H 2.9852 2.9951 1.9287
C 2.5313 2.1025 2.3529
C 1.4269 0.2003 -0.6466
H 3.4410 -0.8355 2.7839
H -3.2784 0.2758 0.3679
C -3.3784 -1.0944 -1.3698
H 2.3984 0.2266 -1.1314
H 4.3667 1.4348 3.3366

**C(=C/C1CCC1)/c1cccc([C@@H]2CO2)c1, C14H16O**

Vibrational wavenumbers, cm⁻¹: 22, 46, 55, 90, 124, 145, 156, 205, 216, 278, 338, 353, 402, 431, 499, 516, 584, 608, 620, 691, 717, 742, 755, 793, 804, 822, 849, 879, 911, 912, 937, 940, 941, 959, 987, 996, 1000, 1012, 1016, 1041, 1100, 1104, 1110, 1139, 1155, 1174, 1182, 1190, 1205, 1232, 1256, 1259, 1265, 1270, 1276, 1289, 1294, 1326, 1343, 1348, 1404, 1442, 1481, 1484, 1491, 1516, 1526, 1530, 1632, 1654, 1689, 3053, 3056, 3069, 3076, 3107, 3111, 3117, 3126, 3134, 3136, 3153, 3160, 3181, 3194, 3204, 3205
Zero-point energy: 692.9 kJ/mol
Entropy at 298.15 K (vibrations below 60 cm^-1 counted as 60): 486.9 J/(mol K)
Rotational constants (GHz): 1.672, 0.241, 0.232

31
C(=C/C1CCC1)/c1cccc([C@@H]2CO2)c1
H 1.5988 1.2860 5.0740
H 0.4329 0.0846 4.4913
C 0.3865 1.8896 3.2568
H 1.4030 -1.1329 0.5005
H -0.6868 2.0293 3.3642
C -3.2245 -1.4623 -3.6871
C 1.9763 0.4767 2.9918
C 0.1010 -2.2133 -0.8191
H 2.8830 1.0795 2.9370
C -0.7531 -2.1470 -1.9116
C 0.7121 -1.0640 -0.3281
H -1.2122 -3.0407 -2.3111
C 0.4755 0.1759 -0.9269
H -3.5088 -2.0440 -2.8186
H 1.7979 2.7334 0.9983
C -1.9097 -0.8133 -3.6885
C 0.8840 1.0542 2.0504
C -0.9898 -0.9195 -2.5292
H 0.1565 0.2773 1.8162
H 2.2392 -0.5733 2.8749
H 1.4146 2.1090 -1.2281
C 1.1001 0.8914 4.1924
H -1.7911 0.0772 -4.2962
C 1.1066 1.4176 -0.4514
O -2.1426 -2.0040 -4.4434
C -0.3647 0.2232 -2.0439
H 0.3046 -3.1677 -0.3538
C 1.3015 1.7829 0.8242
H -4.0318 -1.0439 -4.2741
H 0.8780 2.8631 3.2729
H -0.5370 1.1749 -2.5336

**C(=C\C1CCC1)/c1cccc([C@@H]2CO2)c1, C14H16O**

Vibrational wavenumbers, cm⁻¹: 15, 54, 58, 71, 93, 128, 150, 188, 252, 265, 323, 341, 381, 403, 477, 496, 572, 594, 614, 658, 707, 745, 782, 800, 816, 851, 860, 878, 914, 916, 926, 938, 951, 952, 988, 993, 996, 1014, 1024, 1039, 1102, 1104, 1112, 1154, 1174, 1180, 1186, 1196, 1204, 1232, 1256, 1257, 1258, 1267, 1282, 1284, 1303, 1322, 1334, 1348, 1385, 1432, 1473, 1482, 1491, 1517, 1521, 1535, 1637, 1653, 1703, 3053, 3054, 3061, 3069, 3106, 3116, 3120, 3130, 3134, 3137, 3140, 3175, 3177, 3188, 3203, 3205
Zero-point energy: 691.9 kJ/mol
Entropy at 298.15 K (vibrations below 60 cm^-1 counted as 60): 495.7 J/(mol K)
Rotational constants (GHz): 1.455, 0.221, 0.200

31
C(=C\C1CCC1)/c1cccc([C@@H]2CO2)c1
C -1.2745 -2.9814 -0.2019
C 0.2989 0.9922 -1.2999
C -0.6056 -2.4929 2.0594
C -0.9644 -2.0317 4.5674
H -0.5612 2.5987 -3.3283
C 1.9737 2.5085 -2.6099
H 0.2430 -0.5558 2.3773
H -0.4952 -3.9696 3.6618
H -0.7504 3.9363 -2.1767
C 1.2839 3.7635 -3.1841
H 0.4185 1.1662 0.7735
H 1.9712 1.6935 -3.3345
C -0.3136 -0.8219 0.3185
H 1.6063 4.6634 -2.6629
H 0.9865 2.9153 -0.7109
C -0.1965 -1.2260 1.6490
H -1.6989 -3.6636 -0.9250
H 2.9703 2.6053 -2.1853
C -0.0431 3.2297 -2.6051
H -0.9925 -1.4245 -1.6362
C 0.7840 2.3555 -1.6260
O 0.4289 -2.1748 4.2948
H -1.4474 -4.3666 1.4352
H -1.3831 -1.0672 4.3070
C 0.1543 0.5179 -0.0564
C -0.8709 -1.7179 -0.6032
H 0.0658 0.3586 -2.1513
C -0.4960 -2.9000 3.4823
C -1.1374 -3.3766 1.1267
H -1.2966 -2.4677 5.5008
H 1.3420 3.9334 -4.2563